**Calculated conformers of NCc1ccc(Oc2ccccc2)[nH]1 (isolated molecules, atoms numbered as in the SMILES, hydrogens last, ±0.4 kJ/mol)**

{"conformer": "1", "shape": "H15-N1-C2-C3 173°; N1-C2-C3-C4 142°; C5-C6-O7-C8 97°; C6-O7-C8-C9 177°", "delta_e_kj_per_mol": 0.00}
{"conformer": "2", "shape": "H15-N1-C2-C3 69°; N1-C2-C3-C4 -143°; C5-C6-O7-C8 96°; C6-O7-C8-C9 177°", "delta_e_kj_per_mol": 0.01}
{"conformer": "3", "shape": "H15-N1-C2-C3 -173°; N1-C2-C3-C4 -141°; C5-C6-O7-C8 -94°; C6-O7-C8-C9 -180°", "delta_e_kj_per_mol": 0.04}
{"conformer": "4", "shape": "H15-N1-C2-C3 -63°; N1-C2-C3-C4 -105°; C5-C6-O7-C8 97°; C6-O7-C8-C9 -4°", "delta_e_kj_per_mol": 8.57}